**Bond strengths, calculated (gas phase, 298.15 K, some bonds left out, machine-learned potential, ±0.5 kcal/mol)**

**C=CC(C=O)CC**

bond: radicals formed | bond dissociation enthalpy (kcal/mol)
- C-H: [CH]=CC(C=O)CC + [H] | 111.4
- C-H: C=[C]C(C=O)CC + [H] | 108.3
- C-H: [CH2]CC(C=C)C=O + [H] | 101.3
- C-H: C=CC([CH]C)C=O + [H] | 99.2
- C-C: [CH]=C + CC[CH]C=O | 90.1
- C-C: [CH2]C(C=C)C=O + [CH3] | 90.1
- C-H: C=CC([C]=O)CC + [H] | 89.2
- C-H: C=C[C](C=O)CC + [H] | 78.2
- C-C: C=C[CH]C=O + [CH2]C | 68.6
- C-C: C=C[CH]CC + [CH]=O | 68.4

**NCC(Cl)Cl**

- N-H: [NH]CC(Cl)Cl + [H] | 102.4
- C-H: NC[C](Cl)Cl + [H] | 95.7
- C-H: N[CH]C(Cl)Cl + [H] | 91.0
- C-N: [NH2] + [CH2]C(Cl)Cl | 88.1
- C-C: [CH2]N + Cl[CH]Cl | 82.1
- C-Cl: NC[CH]Cl + [Cl] | 81.0

**CN(C)c1nccc(Br)n1**

- C-H: CN(C)c1nc[c]c(Br)n1 + [H] | 117.0
- C-H: CN(C)c1n[c]cc(Br)n1 + [H] | 106.2
- C-N: C[N]C + Brc1ccn[c]n1 | 104.9
- C-H: [CH2]N(C)c1nccc(Br)n1 + [H] | 91.4
- C-N: [CH3] + C[N]c1nccc(Br)n1 | 84.4
- C-Br: CN(C)c1n[c]ccn1 + [Br] | 76.8

**CCOC(=O)c1ccc(F)cc1Cl**

- C-F: CCOC(=O)c1cc[c]cc1Cl + [F] | 126.3
- C-H: CCOC(=O)c1ccc(F)[c]c1Cl + [H] | 117.0
- C-H: CCOC(=O)c1c[c]c(F)cc1Cl + [H] | 116.1
- C-H: CCOC(=O)c1[c]cc(F)cc1Cl + [H] | 113.8
- C-C: CCO[C]=O + Fc1cc[c]c(Cl)c1 | 104.9
- C-H: [CH2]COC(=O)c1ccc(F)cc1Cl + [H] | 102.9
- C-H: C[CH]OC(=O)c1ccc(F)cc1Cl + [H] | 97.9
- C-O: CC[O] + O=[C]c1ccc(F)cc1Cl | 97.8
- C-Cl: CCOC(=O)c1[c]cc(F)cc1 + [Cl] | 92.2
- C-C: [CH3] + [CH2]OC(=O)c1ccc(F)cc1Cl | 90.5
- C-O: [CH2]C + [O]C(=O)c1ccc(F)cc1Cl | 88.2

**CCC(=O)C=CCO**

- C-H: CCC(=O)[C]=CCO + [H] | 109.0
- C-H: CCC(=O)C=[C]CO + [H] | 106.1
- O-H: CCC(=O)C=CC[O] + [H] | 105.3
- C-H: [CH2]CC(=O)C=CCO + [H] | 101.9
- C-C: [CH]=CC(=O)CC + [CH2]O | 97.6
- C-C: CC[C]=O + [CH]=CCO | 96.4
- C-H: C[CH]C(=O)C=CCO + [H] | 90.8
- C-C: [CH3] + [CH2]C(=O)C=CCO | 84.5
- C-C: [CH2]C + O=[C]C=CCO | 83.5
- C-O: [CH2]C=CC(=O)CC + [OH] | 76.3
- C-H: CCC(=O)C=C[CH]O + [H] | 67.5

**c1n[nH]c(CCCN2CCC3CCCCC3C2)n1**

- C-H: [c]1n[nH]c(CCCN2CCC3CCCCC3C2)n1 + [H] | 116.2
- C-C: [c]1ncn[nH]1 + [CH2]CCN1CCC2CCCCC2C1 | 113.9
- N-H: C1=N[N]C(CCCN2CCC3CCCCC3C2)=N1 + [H] | 102.6
- C-H: [CH]1CN(CCCc2ncn[nH]2)CC2CCCCC12 + [H] | 99.6
- C-H: [CH]1CCCC2CCN(CCCc3ncn[nH]3)CC12 + [H] | 99.3
- C-H: [CH]1CCCC2CN(CCCc3ncn[nH]3)CCC12 + [H] | 99.0
- C-H: [CH]1CCC2CCN(CCCc3ncn[nH]3)CC2C1 + [H] | 98.9
- C-H: c1n[nH]c(CCCN2CC[C]3CCCCC3C2)n1 + [H] | 97.3
- C-H: [CH]1CCC2CN(CCCc3ncn[nH]3)CCC2C1 + [H] | 96.7
- C-H: c1n[nH]c(CCCN2CCC3CCCC[C]3C2)n1 + [H] | 96.6
- C-H: [CH]1C2CCCCC2CCN1CCCc1ncn[nH]1 + [H] | 96.3
- C-H: [CH](Cc1ncn[nH]1)CN1CCC2CCCCC2C1 + [H] | 96.0
- C-H: [CH](CCN1CCC2CCCCC2C1)c1ncn[nH]1 + [H] | 93.4
- C-H: [CH](CCc1ncn[nH]1)N1CCC2CCCCC2C1 + [H] | 91.9
- C-H: [CH]1CC2CCCCC2CN1CCCc1ncn[nH]1 + [H] | 91.7
- C-C: [CH2]Cc1ncn[nH]1 + [CH2]N1CCC2CCCCC2C1 | 83.8
- C-N: [CH2]CCc1ncn[nH]1 + C1CCC2C[N]CCC2C1 | 83.2
- C-C: [CH2]c1ncn[nH]1 + [CH2]CN1CCC2CCCCC2C1 | 82.0

**COC(C[SiH3])(OC)P(C)C**

- C-H: [CH2]P(C)C(C[SiH3])(OC)OC + [H] | 97.1
- C-H: [CH2]OC(C[SiH3])(OC)P(C)C + [H] | 96.3
- C-H: COC([CH][SiH3])(OC)P(C)C + [H] | 96.1
- Si-H: COC(C[SiH2])(OC)P(C)C + [H] | 92.5
- C-Si: [CH2]C(OC)(OC)P(C)C + [SiH3] | 84.3
- C-O: C[O] + CO[C](C[SiH3])P(C)C | 81.9
- C-C: CO[C](OC)P(C)C + [CH2][SiH3] | 79.2
- C-P: COC(C[SiH3])(OC)[P]C + [CH3] | 73.3
- C-P: CO[C](C[SiH3])OC + C[P]C | 63.4

**C#CCC(N)OC**

- C-H: [C]#CCC(N)OC + [H] | 133.0
- C-C: [C]#C + [CH2]C(N)OC | 126.0
- N-H: C#CCC([NH])OC + [H] | 101.4
- C-H: C#CCC(N)O[CH2] + [H] | 95.6
- C-H: C#CC[C](N)OC + [H] | 94.4
- C-H: C#C[CH]C(N)OC + [H] | 90.6
- C-N: C#CC[CH]OC + [NH2] | 88.7
- C-O: C#CC[CH]N + C[O] | 84.6
- C-O: C#CCC(N)[O] + [CH3] | 83.9
- C-C: C#C[CH2] + CO[CH]N | 75.4